Isomers (computed, isolated molecules, 298.15 K)

C12H21F2OP (±0.3 kcal/mol)

isomer	enthalpy above the lowest of these (kcal/mol)
CP(C)[C@H]1C[C@@H](C(F)F)C[C@H]2COCC[C@@H]21	0.0
CP(C)[C@H]1C[C@@H](C(F)F)C[C@H]2COCC[C@H]21	0.3
CP(C)[C@H]1C[C@H](C(F)F)C[C@@H]2COCC[C@H]21	0.9
CP(C)[C@H]1C[C@H](C(F)F)C[C@H]2COCC[C@H]21	2.0

C10H11NO2 (±0.2 kcal/mol)

isomer	enthalpy above the lowest of these (kcal/mol)
NC(=O)[C@H](c1ccccc1)[C@H]1CO1	0.0
NC(=O)[C@H](c1ccccc1)[C@@H]1CO1	0.2

C12H14N2O2 (±0.3 kcal/mol)

isomer	enthalpy above the lowest of these (kcal/mol)
NC[C@H]1C(=O)NC(=O)[C@@H]1Cc1ccccc1	0.0
NC[C@H]1C(=O)NC(=O)[C@H]1Cc1ccccc1	3.2

C5H9F3N2O (±0.5 kcal/mol)

isomer	enthalpy above the lowest of these (kcal/mol)
CC(=O)N[C@H](N)CC(F)(F)F	0.0
CN(C)[C@H]1N[C@@H]1OC(F)(F)F	54.0

C10H7BrO3 (±0.6 kcal/mol)

isomer	enthalpy above the lowest of these (kcal/mol)
CC(=O)Oc1cc2ccc(Br)cc2o1	0.0
COC(=O)c1cc2ccc(Br)cc2o1	1.4
COC(=O)c1ccc2cc(Br)oc2c1	1.7
CC(=O)Oc1ccc2cc(Br)oc2c1	3.3

C14H23F2N3OS (±0.9 kcal/mol)

isomer	enthalpy above the lowest of these (kcal/mol)
O=C(N[C@H]1CCCS1)N1CCCC[C@H]2CCN[C@]21C(F)F	0.0
N[C@H]1S[C@H](NC(=O)[C@H]2CCC[C@H]3NCC[C@H]32)[C@H](F)C[C@H]1F	1.1

C11H9F3 (±0.6 kcal/mol)

isomer	enthalpy above the lowest of these (kcal/mol)
C=Cc1cccc(/C=C/C(F)(F)F)c1	0.0
C#Cc1cccc(CCC(F)(F)F)c1	11.2
C=C(/C=C/C(F)F)c1ccc(F)cc1	12.2
C#CCCc1cccc(C(F)(F)F)c1	16.6
C[C@H]1C=C1c1ccc(C(F)(F)F)cc1	30.0
Fc1ccc([C@H]2[C@H]3[C@H](C(F)F)[C@@H]23)cc1	39.5

C14H20N4O5 (±0.3 kcal/mol)

isomer	enthalpy above the lowest of these (kcal/mol)
CC(=O)[C@]1([N+](=O)[O-])CCCC[C@H]1CC[C@H](/C=N\O)c1ncno1	0.0
CC(=O)[C@]1([N+](=O)[O-])CCCC[C@H]1CC[C@@H](/C=N\O)c1ncno1	0.5
CC(=O)[C@]1([N+](=O)[O-])CCCC[C@H]1CC[C@H](/C=N/O)c1ncno1	0.5
CC(=O)[C@]1([N+](=O)[O-])CCCC[C@@H]1CC[C@H](/C=N/O)c1ncno1	1.0